Vibrations (computed, gas phase, harmonic):

C=C[C@H](COC)S/C=C/[S@](C)=O, C8H14O2S2:

Vibrational wavenumbers, cm⁻¹: 22, 32, 49, 69, 99, 100, 116, 147, 197, 214, 223, 239, 262, 286, 323, 339, 352, 376, 394, 486, 569, 690, 720, 740, 760, 770, 860, 885, 945, 949, 959, 964, 974, 1020, 1050, 1074, 1112, 1163, 1174, 1178, 1196, 1221, 1245, 1283, 1293, 1309, 1328, 1330, 1416, 1453, 1465, 1470, 1481, 1501, 1509, 1524, 1612, 1685, 2980, 2999, 3022, 3041, 3057, 3070, 3142, 3143, 3146, 3149, 3158, 3180, 3184, 3238
Zero-point energy: 549 kJ/mol
Entropy at 298.15 K (vibrations below 60 cm^-1 counted as 60): 525.1 J/(mol K)
Rotational constants (GHz): 1.610, 0.282, 0.256

C=C[C@H](COC)S/C=C\[S@](C)=O, C8H14O2S2:

Vibrational wavenumbers, cm⁻¹: 21, 25, 40, 65, 85, 97, 108, 151, 176, 224, 228, 232, 291, 293, 322, 346, 352, 377, 458, 541, 572, 672, 687, 716, 736, 760, 853, 885, 940, 942, 953, 964, 973, 1024, 1050, 1073, 1105, 1153, 1163, 1178, 1195, 1220, 1245, 1283, 1308, 1316, 1330, 1331, 1416, 1452, 1463, 1470, 1482, 1501, 1510, 1524, 1599, 1683, 2981, 3001, 3024, 3039, 3060, 3071, 3140, 3146, 3149, 3149, 3155, 3179, 3183, 3237
Zero-point energy: 548 kJ/mol
Entropy at 298.15 K (vibrations below 60 cm^-1 counted as 60): 526.4 J/(mol K)
Rotational constants (GHz): 1.236, 0.317, 0.274

C=C[C@H](COC)S/C=C\[S@@](C)=O, C8H14O2S2:

Vibrational wavenumbers, cm⁻¹: 19, 22, 56, 74, 82, 105, 125, 152, 180, 229, 231, 235, 262, 299, 312, 339, 387, 411, 462, 528, 552, 654, 678, 686, 721, 802, 850, 880, 941, 947, 953, 973, 1000, 1015, 1029, 1070, 1106, 1154, 1154, 1180, 1191, 1209, 1241, 1268, 1314, 1330, 1332, 1361, 1422, 1452, 1456, 1471, 1483, 1500, 1512, 1527, 1602, 1687, 2978, 2997, 3027, 3039, 3054, 3063, 3145, 3147, 3153, 3155, 3155, 3166, 3176, 3248
Zero-point energy: 549 kJ/mol
Entropy at 298.15 K (vibrations below 60 cm^-1 counted as 60): 523.3 J/(mol K)
Rotational constants (GHz): 1.364, 0.306, 0.280

COc1ccc(C/N=C/[S@](C)=O)cc1, C10H13NO2S:

Vibrational wavenumbers, cm⁻¹: 12, 16, 29, 80, 117, 132, 150, 210, 229, 239, 261, 289, 327, 342, 360, 417, 423, 432, 477, 525, 583, 646, 686, 726, 760, 818, 823, 842, 857, 916, 945, 952, 978, 982, 1001, 1028, 1035, 1082, 1110, 1130, 1183, 1195, 1213, 1224, 1239, 1287, 1292, 1326, 1337, 1349, 1377, 1454, 1455, 1470, 1480, 1498, 1507, 1518, 1556, 1632, 1666, 1687, 3008, 3022, 3025, 3048, 3083, 3091, 3160, 3160, 3166, 3173, 3182, 3207, 3222
Zero-point energy: 565 kJ/mol
Entropy at 298.15 K (vibrations below 60 cm^-1 counted as 60): 506.7 J/(mol K)
Rotational constants (GHz): 1.393, 0.227, 0.218